Distorted molecules: calculated positions (nm) and forces (kJ/mol/nm, ±9); atoms in the order of the SMILES, hydrogens last

## C=CC/C(CF)=N\O

Energy above the relaxed shape: 17.7 kJ/mol

atom x y z Fx Fy Fz
C1 0.0555 0.0130 -0.2416 6 2 -19
C2 -0.0317 0.0324 -0.1427 -8 -8 -8
C3 0.0050 0.0903 -0.0090 -16 16 4
C4 -0.0119 -0.0136 0.0980 -14 -4 1
C5 0.1047 -0.0990 0.1350 -7 -29 13
F6 0.2086 -0.0187 0.1804 5 8 -2
N7 -0.1212 -0.0417 0.1581 24 52 -57
O8 -0.2269 0.0378 0.1119 3857 1511 -2800
H9 0.0247 -0.0300 -0.3358 7 8 18
H10 0.1596 0.0407 -0.2310 -13 -3 3
H11 -0.1354 0.0039 -0.1553 6 -1 1
H12 0.1086 0.1236 -0.0097 17 -3 1
H13 -0.0590 0.1754 0.0139 1 -11 3
H14 0.1415 -0.1530 0.0476 -2 4 6
H15 0.0773 -0.1687 0.2137 3 5 -4
H16 -0.2941 0.0101 0.1619 -3867 -1547 2841

## CC(=O)O[C@@H](O)[C@H](O)CCl

Energy above the relaxed shape: 892.5 kJ/mol

atom x y z Fx Fy Fz
C1 -0.2538 0.0505 0.1919 -2054 324 2851
C2 -0.1777 -0.0091 0.0798 -4066 -2998 129
O3 -0.2263 -0.0998 0.0052 2147 2822 1605
O4 -0.0592 0.0448 0.0798 2508 -2518 -3086
C5 0.0153 -0.0369 -0.0221 3190 13479 -4249
O6 -0.0244 -0.0023 -0.1646 1895 589 2742
C7 0.1830 0.0299 -0.0474 -16800 10276 19430
O8 0.1639 0.1661 -0.0590 -1726 790 -4665
C9 0.2441 -0.0423 -0.1166 12864 -13533 -12208
Cl10 0.2826 -0.2452 -0.0382 -671 2527 -748
H11 -0.2027 0.0373 0.2978 -677 136 -2276
H12 -0.2516 0.1588 0.1711 -242 -265 365
H13 -0.3667 0.0163 0.2088 2534 542 -863
H14 0.0143 -0.1275 -0.0223 -593 -10104 1460
H15 -0.1089 -0.0382 -0.1653 -2650 -996 -596
H16 0.1912 0.0281 0.0996 1041 -314 -3696
H17 0.0987 0.1804 -0.1495 2429 -666 3389
H18 0.3465 -0.0046 -0.1080 598 -717 -1069
H19 0.2136 -0.0767 -0.2213 274 626 1484

## COCNC(=O)[C@@H](N)P(C)C

Energy above the relaxed shape: 48.9 kJ/mol

atom x y z Fx Fy Fz
C1 -0.0146 0.1959 -0.2241 -196 -145 -658
O2 0.0438 0.2718 -0.1210 502 -498 125
C3 0.1503 0.2023 -0.0624 -462 578 2676
N4 0.1084 0.1010 0.0400 1098 -178 -4810
C5 0.1055 -0.0317 0.0058 -722 1236 1614
O6 0.1245 -0.0742 -0.1055 274 -364 -716
C7 0.0659 -0.1172 0.1242 412 -1302 -896
N8 0.0950 -0.0553 0.2502 -3525 -569 1637
P9 -0.1138 -0.1705 0.1201 146 -267 -243
C10 -0.2020 -0.0175 0.0769 2133 1103 868
C11 -0.1208 -0.2551 -0.0424 -335 -987 485
H12 0.0605 0.1752 -0.3038 -534 69 413
H13 -0.0549 0.1001 -0.1874 174 318 -150
H14 -0.0959 0.2576 -0.2632 151 -240 -77
H15 0.2053 0.2787 -0.0045 -107 -335 -419
H16 0.2153 0.1529 -0.1312 180 -314 -652
H17 0.0918 0.1272 0.1299 -502 669 2689
H18 0.1212 -0.2120 0.1060 -297 198 183
H19 0.1885 -0.0562 0.2734 2255 -130 471
H20 0.0407 -0.1055 0.3280 1151 1017 -1497
H21 -0.1804 0.0555 0.1565 -247 -229 -24
H22 -0.3046 -0.0320 0.0728 -1862 -384 -113
H23 -0.1658 0.0316 -0.0119 37 -88 -578
H24 -0.0698 -0.3526 -0.0362 -129 352 16
H25 -0.0778 -0.1999 -0.1242 49 334 -237
H26 -0.2275 -0.2774 -0.0594 358 157 -109

## CP(C)(=O)CCCBr

Energy above the relaxed shape: 78.4 kJ/mol

atom x y z Fx Fy Fz
C1 -0.0588 0.1273 -0.2166 4479 1758 -1122
P2 -0.0266 0.0883 -0.0490 552 -380 2325
C3 0.1499 0.1318 -0.0116 -1611 -194 1886
O4 -0.1212 0.1530 0.0463 223 -338 -429
C5 -0.0275 -0.0961 -0.0409 -3233 829 692
C6 -0.0851 -0.1528 0.0918 3055 2739 215
C7 0.0040 -0.1139 0.2132 -1654 -2523 76
Br8 0.1803 -0.1912 0.1921 218 60 159
H9 -0.1541 0.1057 -0.2431 -2741 -743 -783
H10 0.0187 0.0767 -0.2858 -1291 674 955
H11 -0.0417 0.2395 -0.2249 -288 -1264 -50
H12 0.1808 0.0938 0.0910 -544 460 -1277
H13 0.2105 0.0892 -0.0831 1458 -1154 -1499
H14 0.1655 0.2375 -0.0178 -142 687 168
H15 -0.1025 -0.1294 -0.1137 416 113 -373
H16 0.0656 -0.1332 -0.0639 2010 -963 -543
H17 -0.1762 -0.1060 0.1113 -1666 618 163
H18 -0.0947 -0.2550 0.0859 -232 -2219 -130
H19 -0.0431 -0.1653 0.3023 820 885 -696
H20 0.0112 -0.0092 0.2238 173 953 263

## CC(C)C(=N)Cc1ccc(C#N)cc1

Energy above the relaxed shape: 804.5 kJ/mol

atom x y z Fx Fy Fz
C1 -0.0090 -0.3304 0.1078 -17655 11529 8388
C2 -0.0065 -0.1971 0.0411 -3099 1472 -2700
C3 -0.0244 -0.2128 -0.1139 6735 2969 -305
C4 -0.1317 -0.0946 0.0736 10243 1521 3332
N5 -0.2473 -0.1162 0.0728 -6991 -3917 -3410
C6 -0.0787 0.0398 0.1494 2633 -7773 2571
C7 -0.0075 0.1182 0.0641 -7553 2573 -4899
C8 -0.0901 0.1812 -0.0420 7922 1625 895
C9 -0.0229 0.2633 -0.1335 2923 -2617 4764
C10 0.1153 0.2914 -0.1241 1772 -1473 3888
C11 0.1914 0.3708 -0.2131 2646 5945 -4760
N12 0.2453 0.4574 -0.2873 -3093 -5505 4470
C13 0.1885 0.2367 -0.0039 -157 826 -4083
C14 0.1146 0.1432 0.0683 10444 1123 3809
H15 -0.0196 -0.3031 0.2241 847 -1304 -2265
H16 -0.1215 -0.3794 0.0856 2804 946 449
H17 0.0497 -0.3818 0.0794 13355 -11585 -5652
H18 0.0854 -0.1491 0.0625 793 805 131
H19 -0.1100 -0.2602 -0.1395 -2671 -1048 -957
H20 0.0678 -0.2796 -0.1457 -1842 1109 122
H21 -0.0003 -0.0977 -0.1732 -1112 -3420 1623
H22 -0.2534 -0.2078 0.0051 -648 1901 2164
H23 -0.0163 0.0052 0.2461 -923 442 -2129
H24 -0.1594 0.0738 0.1898 -4811 2659 1950
H25 -0.1783 0.1497 -0.0636 -5541 -1592 -764
H26 -0.0647 0.3038 -0.2088 -3321 2460 -5012
H27 0.3031 0.2537 0.0031 -2270 -332 137
H28 0.1784 0.0978 0.1579 -1429 663 -1754

## C[C@@H]1COC(=O)[C@H]1c1ccc(Cl)cc1

Energy above the relaxed shape: 14.8 kJ/mol

atom x y z Fx Fy Fz
C1 0.1483 0.2044 -0.0236 -9 10 -2
C2 0.1312 0.0869 0.0704 70 -22 -89
C3 0.2589 0.0438 0.1411 -14 -5 -10
O4 0.2377 -0.0931 0.1791 -23 10 -4
C5 0.1406 -0.1484 0.1021 55 14 -89
O6 0.1051 -0.2617 0.1152 -7 -17 14
C7 0.0903 -0.0442 0.0029 1194 -226 -1753
C8 -0.0547 -0.0560 -0.0331 63 -5 -111
C9 -0.0962 -0.0375 -0.1647 -21 1 -2
C10 -0.2309 -0.0424 -0.1989 -9 0 4
C11 -0.3246 -0.0663 -0.0996 2 -1 16
Cl12 -0.4926 -0.0733 -0.1407 -9 3 -6
C13 -0.2859 -0.0856 0.0325 19 6 -32
C14 -0.1510 -0.0803 0.0649 27 -11 23
H15 0.0546 0.2268 -0.0744 -5 0 0
H16 0.1794 0.2939 0.0302 6 8 12
H17 0.2236 0.1823 -0.0994 2 -9 2
H18 0.0558 0.1104 0.1460 -13 -18 -6
H19 0.2807 0.1001 0.2314 3 2 7
H20 0.3449 0.0485 0.0739 4 -3 -8
H21 0.1573 -0.0585 -0.0964 -1328 273 2013
H22 -0.0226 -0.0197 -0.2421 3 -3 11
H23 -0.2629 -0.0285 -0.3011 3 0 5
H24 -0.3604 -0.1052 0.1080 -5 -1 10
H25 -0.1207 -0.0974 0.1673 -6 -1 -3